# Electron affinities of radicals, computed (gas phase, 298.15 K, ±0.02 eV)

radical: anion, electron affinity (eV)
- CN(C)N1CCC([NH])C1: CN(C)N1CCC([NH-])C1, 0.953
- CN(C)N1CCC([O])C1: CN(C)N1CCC([O-])C1, 2.015